## Geometry and vibrations (calculated, gas phase, Å, at the energy minimum)

### C=CCCSC(C)=O, C6H10OS

18
C=CCCSC(C)=O
C -2.706 0.377 -2.365
C -1.490 0.021 -1.954
C -1.066 -0.030 -0.520
C 0.025 1.000 -0.241
S 0.645 0.932 1.452
C 1.760 -0.439 1.289
C 2.417 -0.832 2.586
O 1.955 -1.006 0.242
H -3.480 0.642 -1.656
H -2.962 0.406 -3.414
H -0.735 -0.241 -2.688
H -1.921 0.155 0.131
H -0.671 -1.019 -0.284
H -0.350 2.013 -0.381
H 0.880 0.849 -0.898
H 2.525 0.021 3.252
H 3.385 -1.274 2.372
H 1.790 -1.575 3.077

Frequencies (harmonic, cm-1): 40, 56, 62, 91, 107, 213, 258, 293, 390, 435, 495, 535, 625, 644, 740, 784, 939, 940, 961, 992, 1025, 1030, 1057, 1111, 1156, 1230, 1256, 1315, 1327, 1355, 1394, 1454, 1459, 1475, 1484, 1490, 1694, 1747, 3046, 3054, 3069, 3094, 3130, 3135, 3141, 3151, 3162, 3236
Zero-point energy: 388.0 kJ/mol
Entropy at 298.15 K (vibrations below 60 cm^-1 counted as 60): 421.2 J/(mol K)
Rotational constants (GHz): 4.299, 0.772, 0.697

### C=CCSC(=O)CCC(C)=O, C8H12O2S

23
C=CCSC(=O)CCC(C)=O
C -4.251 -0.474 -0.728
C -3.000 -0.023 -0.666
C -2.224 0.409 -1.865
S -0.750 -0.616 -2.127
C 0.337 0.159 -0.967
O 0.013 1.105 -0.288
C 1.718 -0.459 -0.928
C 2.498 0.042 0.271
C 1.871 -0.394 1.580
C 2.301 0.360 2.808
O 1.072 -1.302 1.623
H -4.783 -0.777 0.161
H -4.775 -0.549 -1.672
H -2.484 0.044 0.284
H -1.869 1.434 -1.763
H -2.816 0.320 -2.774
H 2.225 -0.200 -1.859
H 1.612 -1.543 -0.902
H 3.519 -0.350 0.251
H 2.577 1.129 0.260
H 1.884 1.367 2.757
H 1.938 -0.139 3.701
H 3.386 0.458 2.841

Frequencies (harmonic, cm-1): 12, 34, 47, 62, 88, 112, 135, 186, 238, 254, 301, 317, 405, 436, 466, 496, 510, 603, 617, 712, 759, 770, 868, 878, 937, 943, 952, 981, 1015, 1022, 1038, 1096, 1121, 1193, 1218, 1240, 1255, 1266, 1320, 1373, 1389, 1411, 1439, 1449, 1457, 1467, 1474, 1486, 1690, 1736, 1779, 3042, 3046, 3062, 3068, 3099, 3113, 3116, 3130, 3145, 3165, 3178, 3240
Zero-point energy: 487.2 kJ/mol
Entropy at 298.15 K (vibrations below 60 cm^-1 counted as 60): 483.5 J/(mol K)
Rotational constants (GHz): 1.683, 0.497, 0.433

### C=CCSC(=O)CCCO, C7H12O2S

22
C=CCSC(=O)CCCO
C 1.557 -3.193 -2.652
C 0.855 -2.363 -1.882
C 1.052 -2.244 -0.408
S 1.649 -0.604 0.084
C 0.121 0.284 0.036
O -0.933 -0.242 -0.245
C 0.279 1.760 0.332
C -1.042 2.445 0.652
C -1.508 2.189 2.077
O -1.496 0.816 2.427
H 1.381 -3.253 -3.716
H 2.324 -3.834 -2.237
H 0.090 -1.729 -2.311
H 0.120 -2.402 0.132
H 1.801 -2.948 -0.049
H 0.734 2.198 -0.559
H 0.999 1.880 1.144
H -0.938 3.522 0.515
H -1.799 2.102 -0.055
H -0.833 2.675 2.781
H -2.503 2.618 2.219
H -1.910 0.323 1.714

Frequencies (harmonic, cm-1): 20, 48, 55, 98, 117, 147, 193, 255, 286, 307, 330, 404, 420, 490, 502, 539, 614, 719, 762, 846, 868, 903, 933, 939, 953, 1014, 1023, 1036, 1100, 1121, 1126, 1185, 1236, 1243, 1267, 1298, 1319, 1364, 1386, 1404, 1439, 1441, 1458, 1467, 1484, 1524, 1690, 1727, 3019, 3043, 3052, 3069, 3080, 3089, 3102, 3130, 3144, 3177, 3239, 3810
Zero-point energy: 478.8 kJ/mol
Entropy at 298.15 K (vibrations below 60 cm^-1 counted as 60): 454.9 J/(mol K)
Rotational constants (GHz): 2.750, 0.508, 0.500

### C=CCSC(=O)CNC(C)=O, C7H11NO2S

22
C=CCSC(=O)CNC(C)=O
C -3.120 0.604 2.163
C -2.317 -0.218 2.837
C -0.890 0.099 3.139
S 0.250 -0.982 2.230
C 0.261 -0.131 0.684
O -0.291 0.927 0.492
C 1.037 -0.859 -0.392
N 1.121 -0.025 -1.557
C 1.823 -0.427 -2.645
C 1.840 0.536 -3.805
O 2.411 -1.495 -2.668
H -2.762 1.553 1.790
H -4.148 0.339 1.964
H -2.684 -1.177 3.182
H -0.651 -0.069 4.188
H -0.643 1.125 2.874
H 2.029 -1.120 -0.020
H 0.529 -1.802 -0.608
H 0.613 0.842 -1.540
H 1.155 1.370 -3.675
H 1.585 -0.008 -4.711
H 2.852 0.920 -3.920

Frequencies (harmonic, cm-1): 18, 35, 43, 59, 83, 95, 115, 164, 213, 248, 289, 323, 405, 451, 462, 504, 519, 606, 630, 639, 760, 784, 868, 949, 955, 982, 988, 1011, 1011, 1043, 1062, 1111, 1183, 1242, 1246, 1264, 1267, 1328, 1375, 1410, 1442, 1469, 1480, 1489, 1499, 1547, 1690, 1732, 1747, 3040, 3059, 3073, 3078, 3136, 3142, 3151, 3154, 3168, 3247, 3637
Zero-point energy: 458.9 kJ/mol
Entropy at 298.15 K (vibrations below 60 cm^-1 counted as 60): 489.0 J/(mol K)
Rotational constants (GHz): 2.282, 0.390, 0.351

### C=CCSC(=O)Cc1ccc(Cl)cc1, C11H11ClOS

25
C=CCSC(=O)Cc1ccc(Cl)cc1
C 1.476 -0.853 3.861
C 1.499 -0.093 2.769
C 2.681 0.008 1.863
S 2.326 -0.656 0.213
C 1.498 0.743 -0.484
O 1.371 1.799 0.085
C 0.912 0.463 -1.856
C -0.566 0.200 -1.725
C -1.465 1.262 -1.633
C -2.825 1.031 -1.473
C -3.285 -0.278 -1.399
Cl -4.979 -0.574 -1.203
C -2.409 -1.351 -1.480
C -1.051 -1.104 -1.642
H 0.602 -0.902 4.493
H 2.335 -1.445 4.151
H 0.633 0.494 2.487
H 2.986 1.042 1.714
H 3.523 -0.569 2.242
H 1.413 -0.392 -2.309
H 1.092 1.345 -2.469
H -1.097 2.278 -1.681
H -3.524 1.851 -1.407
H -2.786 -2.361 -1.418
H -0.363 -1.937 -1.701

Frequencies (harmonic, cm-1): 16, 19, 41, 50, 75, 101, 150, 197, 230, 277, 307, 339, 380, 389, 414, 421, 488, 514, 579, 612, 642, 665, 697, 760, 762, 822, 839, 861, 872, 940, 946, 953, 963, 981, 1021, 1036, 1050, 1118, 1120, 1125, 1198, 1207, 1227, 1241, 1266, 1307, 1316, 1320, 1340, 1439, 1440, 1467, 1479, 1530, 1622, 1645, 1690, 1740, 3063, 3069, 3123, 3131, 3145, 3174, 3182, 3190, 3213, 3214, 3240
Zero-point energy: 502.4 kJ/mol
Entropy at 298.15 K (vibrations below 60 cm^-1 counted as 60): 506.4 J/(mol K)
Rotational constants (GHz): 0.927, 0.251, 0.225